# Calculated bond dissociation enthalpies (gas phase, 298.15 K, from a machine-learned potential, ±0.5 kcal/mol)

## NCc1cnc(N)cn1

| bond | radicals formed | bond dissociation enthalpy (kcal/mol) |
| --- | --- | --- |
| C-N | amino radical, [NH2] + [CH2]c1cnc(N)cn1 | 72.6 |
| C-C | [CH2]N + Nc1cn[c]cn1 | 92.9 |
| C-N | NCc1cn[c]cn1 + amino radical, [NH2] | 104.0 |
| N-H | [NH]Cc1cnc(N)cn1 + hydrogen atom, [H] | 99.2 |
| C-H | N[CH]c1cnc(N)cn1 + hydrogen atom, [H] | 76.5 |
| C-H | NCc1[c]nc(N)cn1 + hydrogen atom, [H] | 106.8 |
| N-H | [NH]c1cnc(CN)cn1 + hydrogen atom, [H] | 93.2 |
| C-H | NCc1cnc(N)[c]n1 + hydrogen atom, [H] | 104.4 |

## NCc1cnc(S)cn1

| bond | radicals formed | bond dissociation enthalpy (kcal/mol) |
| --- | --- | --- |
| C-N | amino radical, [NH2] + [CH2]c1cnc(S)cn1 | 73.5 |
| C-C | [CH2]N + Sc1cn[c]cn1 | 93.7 |
| C-S | NCc1cn[c]cn1 + sulfanyl radical, [SH] | 84.8 |
| N-H | [NH]Cc1cnc(S)cn1 + hydrogen atom, [H] | 100.0 |
| C-H | N[CH]c1cnc(S)cn1 + hydrogen atom, [H] | 75.6 |
| C-H | NCc1[c]nc(S)cn1 + hydrogen atom, [H] | 107.8 |
| S-H | NCc1cnc([S])cn1 + hydrogen atom, [H] | 85.2 |
| C-H | NCc1cnc(S)[c]n1 + hydrogen atom, [H] | 107.0 |